Boat cut from calcium oxide, Ca17O17, heated, 1.5 ps at each temperature, calculated

{"temperature (K)": "300", "bonds left from before heating": "100%", "pieces": "1", "outcome": "bends but holds"}
{"temperature (K)": "700", "bonds left from before heating": "100%", "pieces": "1", "outcome": "bends but holds"}
{"temperature (K)": "1100", "bonds left from before heating": "98%", "pieces": "1", "outcome": "holds its shape"}
{"temperature (K)": "1600", "bonds left from before heating": "92%", "pieces": "1", "outcome": "bends but holds"}
{"temperature (K)": "2200", "bonds left from before heating": "85%", "pieces": "1", "outcome": "bends but holds"}

Relaxed (Å):
O (-2.59, -2.65, 1.77); Ca (-2.85, -0.56, 1.85); O (-1.92, -2.39, -2.52); Ca (-2.24, -2.70, -0.37); Ca (-2.14, -0.28, -2.41); O (-2.41, -0.38, -0.27); Ca (0.24, -2.34, -2.33); O (0.23, -2.42, 0.03); Ca (-0.48, -2.65, 2.33); O (0.54, -2.52, 4.27); Ca (0.45, -2.50, 6.66); O (-0.64, -2.01, 8.64); O (0.01, -0.05, -2.18); Ca (-0.10, -0.10, 0.17); O (-0.74, -0.28, 2.33); Ca (0.23, -0.24, 4.35); O (0.11, -0.30, 6.50); Ca (0.01, 0.22, 8.62); O (2.46, -2.02, -2.27); Ca (2.54, -2.12, -0.04); O (2.58, -2.19, 6.52); Ca (2.18, 0.28, -2.27); O (2.40, 0.20, 0.14); Ca (3.13, 0.69, 2.35); O (2.46, -0.03, 4.22); Ca (2.50, 0.03, 6.75); O (1.92, 0.91, 8.56); Ca (4.58, -1.82, -2.56); O (4.87, -1.88, -0.36); O (4.37, 0.28, -2.52); Ca (4.72, 0.45, -0.39); Ca (2.72, -2.28, 4.46); Ca (5.67, -1.79, 1.62); O (5.16, 0.22, 1.76)

* * *

Spider cut from zinc oxide, Zn20O20

Root-mean-square spreads of the atoms along three axes (Å): as cut 3.3 × 3.2 × 1.3, relaxed 3.7 × 3.4 × 0.9

Energy released: 31.0 eV, ±2%

* * *

Stool cut from different solids and heated, 1.5 ps at each temperature

| cut from | atoms | 300 K | 700 K | 1100 K | 1600 K | 2200 K |
| --- | --- | --- | --- | --- | --- | --- |
| magnesium oxide | Mg17O17 | loses its shape without heat | loses its shape without heat | loses its shape without heat | loses its shape without heat | loses its shape without heat |
| silver | Ag38 | loses its shape without heat | loses its shape without heat | loses its shape without heat | loses its shape without heat | loses its shape without heat |
| calcium oxide | Ca19O19 | loses its shape without heat | loses its shape without heat | loses its shape without heat | loses its shape without heat | loses its shape without heat |
| copper | Cu34 | loses its shape without heat | loses its shape without heat | loses its shape without heat | loses its shape without heat | loses its shape without heat |
| table salt | Na17Cl17 | bends but holds | folds up | bends but holds | loses its order | loses its order |
| diamond | C12H18 | bends but holds | bends but holds | bends but holds | bends but holds | bends but holds |
| lithium fluoride | Li18F18 | loses its shape without heat | loses its shape without heat | loses its shape without heat | loses its shape without heat | loses its shape without heat |
| magnesium oxide | Mg15O15 | loses its shape without heat | loses its shape without heat | loses its shape without heat | loses its shape without heat | loses its shape without heat |
| calcium oxide | Ca13O13 | loses its shape without heat | loses its shape without heat | loses its shape without heat | loses its shape without heat | loses its shape without heat |
| silver chloride | Ag19Cl19 | loses its shape without heat | loses its shape without heat | loses its shape without heat | loses its shape without heat | loses its shape without heat |
| silver chloride | Ag14Cl14 | loses its shape without heat | loses its shape without heat | loses its shape without heat | loses its shape without heat | loses its shape without heat |
| silver chloride | Ag20Cl20 | loses its shape without heat | loses its shape without heat | loses its shape without heat | loses its shape without heat | loses its shape without heat |
| calcium oxide | Ca18O18 | loses its shape without heat | loses its shape without heat | loses its shape without heat | loses its shape without heat | loses its shape without heat |
| gold | Au36 | loses its shape without heat | loses its shape without heat | loses its shape without heat | loses its shape without heat | loses its shape without heat |
| calcium oxide | Ca21O21 | loses its shape without heat | loses its shape without heat | loses its shape without heat | loses its shape without heat | loses its shape without heat |
| table salt | Na18Cl18 | loses its shape without heat | loses its shape without heat | loses its shape without heat | loses its shape without heat | loses its shape without heat |
| potassium bromide | K18Br18 | loses its shape without heat | loses its shape without heat | loses its shape without heat | loses its shape without heat | loses its shape without heat |
| gold | Au36 | loses its shape without heat | loses its shape without heat | loses its shape without heat | loses its shape without heat | loses its shape without heat |
| calcium oxide | Ca16O16 | loses its shape without heat | loses its shape without heat | loses its shape without heat | loses its shape without heat | loses its shape without heat |
| silicon carbide | C7H22Si8 | holds its shape | holds its shape | bends but holds | holds its shape | holds its shape |
| copper | Cu34 | loses its shape without heat | loses its shape without heat | loses its shape without heat | loses its shape without heat | loses its shape without heat |
| lithium fluoride | Li20F20 | loses its shape without heat | loses its shape without heat | loses its shape without heat | loses its shape without heat | loses its shape without heat |
| lithium fluoride | Li17F17 | loses its shape without heat | loses its shape without heat | loses its shape without heat | loses its shape without heat | loses its shape without heat |
| gold | Au42 | loses its shape without heat | loses its shape without heat | loses its shape without heat | loses its shape without heat | loses its shape without heat |
| gold | Au48 | loses its shape without heat | loses its shape without heat | loses its shape without heat | loses its shape without heat | loses its shape without heat |
| copper | Cu30 | loses its shape without heat | loses its shape without heat | loses its shape without heat | loses its shape without heat | loses its shape without heat |
| silver | Ag36 | loses its shape without heat | loses its shape without heat | loses its shape without heat | loses its shape without heat | loses its shape without heat |

* * *

Wagon cut from magnesium oxide, Mg29O29

Root-mean-square spreads of the atoms along three axes (Å): as cut 4.1 × 3.1 × 1.6, relaxed 3.1 × 2.8 × 1.9

Energy released: 26.5 eV, ±2%

As cut (Å):
Mg (-6.24, -4.17, -2.05); O (-6.22, -4.17, -0.03); O (-6.21, -2.07, -2.05); Mg (-6.25, -2.05, 0.00); O (-6.27, -2.08, 2.02); Mg (-6.22, -2.07, 4.16); Mg (-6.22, -0.03, -2.07); O (-6.21, -0.00, -0.01); Mg (-6.23, 0.04, 2.07); O (-6.22, -0.02, 4.17); O (-6.23, 2.06, -2.09); Mg (-6.21, 2.10, -0.02); Mg (-6.21, 4.17, -2.05); O (-6.26, 4.14, 0.01); Mg (-4.17, -6.24, -2.10); O (-4.21, -6.26, 0.03); O (-4.16, -4.12, -2.10); Mg (-4.16, -4.15, -0.02); Mg (-4.18, -2.09, -2.11); O (-4.12, -2.07, -0.01); Mg (-4.18, -2.09, 2.07); O (-4.17, -2.08, 4.13); O (-4.15, 0.01, -2.09); Mg (-4.16, -0.00, 0.01); O (-4.15, -0.00, 2.10); Mg (-4.16, 0.01, 4.18); Mg (-4.15, 2.08, -2.08); O (-4.18, 2.07, 0.01); O (-4.15, 4.15, -2.07); Mg (-4.16, 4.18, 0.01); Mg (-2.08, -2.08, 0.00); O (-2.06, 0.01, -0.03); O (-0.01, -2.12, -0.02); Mg (0.00, -0.02, -0.01); O (2.06, -6.29, -2.10); Mg (2.09, -6.22, 0.03); Mg (2.11, -4.15, -2.07); O (2.07, -4.13, 0.01); O (2.13, -2.09, -2.09); Mg (2.09, -2.10, -0.01); Mg (2.08, 0.01, -2.10); O (2.08, 0.04, -0.00); O (2.08, 2.08, -2.12); Mg (2.11, 2.11, -0.03); Mg (2.09, 4.17, -2.07); O (2.09, 4.16, -0.01); Mg (4.16, -6.24, -2.06); O (4.19, -6.24, -0.01); O (4.19, -4.18, -2.07); Mg (4.17, -4.15, -0.00); Mg (4.18, -2.09, -2.08); O (4.12, -2.09, -0.01); O (4.13, 0.01, -2.09); Mg (4.15, 0.03, 0.01); Mg (4.19, 2.08, -2.06); O (4.16, 2.08, 0.02); O (4.18, 4.19, -2.09); Mg (4.14, 4.18, -0.00)

Relaxed (Å):
Mg -4.88 -4.01 -1.33
O -4.48 -4.30 0.50
O -4.00 -1.18 0.23
Mg -3.96 -2.76 1.44
O -3.55 -2.29 3.28
Mg -2.77 -2.42 5.06
Mg -5.14 0.19 0.93
O -4.80 0.74 2.71
Mg -3.63 -0.31 3.69
O -2.87 -0.56 5.47
O -5.60 1.91 0.22
Mg -4.65 2.51 2.07
Mg -5.92 3.82 0.11
O -5.11 4.34 1.77
Mg -3.02 -3.15 -3.03
O -3.21 -4.82 -1.95
O -4.83 -2.56 -2.54
Mg -2.69 -4.82 -0.00
Mg -4.13 -0.92 -1.80
O -1.82 -3.11 1.03
Mg -1.60 -2.14 2.71
O -0.93 -2.36 4.49
O -3.52 0.92 -2.08
Mg -1.82 1.10 1.32
O -1.65 -0.08 2.86
Mg -1.13 -0.47 4.71
Mg -4.00 2.33 -0.95
O -2.89 2.65 1.01
O -4.40 4.22 -0.97
Mg -3.52 4.46 0.69
Mg -1.81 -1.56 -0.24
O -1.08 0.28 -0.21
O -2.24 -1.55 -2.17
Mg -1.71 0.37 -2.12
O 0.40 -5.96 -2.94
Mg -1.43 -5.35 -2.44
Mg 0.60 -4.33 -3.86
O -1.21 -3.71 -3.61
O 1.47 -2.74 -3.29
Mg -0.43 -2.06 -2.74
Mg 2.07 -0.92 -3.29
O 0.14 -0.03 -2.88
O 2.90 0.75 -3.62
Mg 1.18 1.66 -3.00
Mg 3.64 2.51 -3.58
O 1.99 3.42 -3.20
Mg 0.88 -5.86 -1.12
O -0.91 -5.43 -0.47
O 1.73 -4.41 -0.29
Mg -0.07 -3.79 0.24
Mg 1.98 -2.80 -1.28
O 0.12 -2.13 -0.78
O 2.65 -1.00 -1.36
Mg 0.77 -0.15 -0.79
Mg 3.42 0.74 -1.54
O 1.66 1.61 -1.00
O 4.27 2.48 -1.76
Mg 2.56 3.25 -1.37